Enthalpies of isomers (computed, gas phase, 298.15 K)

**C6H10O3S (±0.2 kcal/mol)**

| isomer | enthalpy above the lowest of these (kcal/mol) |
| --- | --- |
| CC(=O)C/C=C\S(C)(=O)=O | 0.0 |
| CC(=O)C/C=C/S(C)(=O)=O | 0.8 |

**C17H33NO3SSi (±0.3 kcal/mol)**

| isomer | enthalpy above the lowest of these (kcal/mol) |
| --- | --- |
| CO[C@@H]1C[C@@H](CS[C@H]2CNCC[C@H](C=O)C2)[C@H]([Si](C)(C)C)[C@@H]1O | 0.0 |
| CO[C@@H]1C[C@@H](CS[C@@H]2CNCC[C@H](C=O)C2)[C@H]([Si](C)(C)C)[C@H]1O | 1.0 |
| CO[C@@H]1C[C@@H](CS[C@@H]2CNCC[C@@H](C=O)C2)[C@@H]([Si](C)(C)C)[C@@H]1O | 1.2 |
| CO[C@@H]1C[C@@H](CS[C@@H]2CNCC[C@H](C=O)C2)[C@@H]([Si](C)(C)C)[C@@H]1O | 3.3 |

**C9H16O3 (±0.5 kcal/mol)**

| isomer | enthalpy above the lowest of these (kcal/mol) |
| --- | --- |
| O=C(O)C[C@H]1CC[C@H](CO)CC1 | 0.0 |
| COC[C@H]1CC[C@H](C(=O)O)CC1 | 9.9 |
| CC(=O)O[C@@H]1CC[C@H](CCO)C1 | 11.6 |
| COC[C@@H]1CC[C@H](CC(=O)O)C1 | 14.8 |